Calculated vibrations (gas phase, harmonic)

Cl[C@H]1CCC=C1c1ccco1, C9H9ClO

Vibrational wavenumbers, cm⁻¹: 59, 77, 120, 128, 226, 275, 307, 406, 443, 559, 604, 634, 692, 741, 749, 815, 831, 843, 875, 881, 899, 929, 943, 976, 1020, 1040, 1043, 1081, 1107, 1172, 1187, 1226, 1247, 1263, 1281, 1292, 1334, 1339, 1372, 1436, 1480, 1498, 1528, 1601, 1697, 3037, 3060, 3091, 3121, 3134, 3214, 3259, 3270, 3292
Zero-point energy: 417.1 kJ/mol
Entropy at 298.15 K (vibrations below 60 cm^-1 counted as 60): 406.9 J/(mol K)
Rotational constants (GHz): 1.788, 0.683, 0.536

ClCC1=CCCC1, C6H9Cl

Vibrational wavenumbers, cm⁻¹: 72, 120, 164, 284, 325, 457, 621, 649, 730, 827, 838, 889, 899, 918, 935, 987, 1047, 1067, 1150, 1175, 1187, 1241, 1261, 1290, 1300, 1333, 1339, 1385, 1488, 1491, 1494, 1514, 1697, 3026, 3036, 3057, 3078, 3084, 3087, 3117, 3154, 3188
Zero-point energy: 358.9 kJ/mol
Entropy at 298.15 K (vibrations below 60 cm^-1 counted as 60): 352.8 J/(mol K)
Rotational constants (GHz): 5.309, 1.176, 1.071

ClCC1=CCC[C@H]1[C@@H]1CO1, C8H11ClO

Vibrational wavenumbers, cm⁻¹: 49, 72, 102, 124, 168, 266, 284, 309, 358, 434, 586, 648, 689, 728, 815, 836, 857, 872, 901, 921, 939, 969, 1000, 1031, 1060, 1101, 1123, 1159, 1172, 1176, 1185, 1221, 1261, 1275, 1289, 1290, 1305, 1327, 1336, 1380, 1455, 1485, 1490, 1507, 1532, 1699, 3030, 3058, 3067, 3083, 3096, 3110, 3113, 3115, 3162, 3191, 3209
Zero-point energy: 460.7 kJ/mol
Entropy at 298.15 K (vibrations below 60 cm^-1 counted as 60): 413.8 J/(mol K)
Rotational constants (GHz): 1.284, 0.978, 0.648

ClC[C@H]1CCC=C1Oc1ccccc1, C12H13ClO

Vibrational wavenumbers, cm⁻¹: 25, 33, 64, 88, 104, 170, 218, 229, 255, 361, 403, 420, 433, 496, 600, 613, 625, 655, 695, 706, 744, 784, 797, 824, 838, 847, 880, 894, 930, 949, 984, 996, 1003, 1020, 1038, 1043, 1066, 1091, 1102, 1170, 1171, 1179, 1192, 1205, 1248, 1267, 1286, 1298, 1317, 1321, 1341, 1347, 1353, 1403, 1482, 1488, 1490, 1511, 1529, 1641, 1645, 1709, 3027, 3038, 3067, 3077, 3090, 3116, 3154, 3184, 3191, 3199, 3207, 3213, 3216
Zero-point energy: 582.6 kJ/mol
Entropy at 298.15 K (vibrations below 60 cm^-1 counted as 60): 469.1 J/(mol K)
Rotational constants (GHz): 1.204, 0.367, 0.334

ClC[C@H]1CCC=C1c1ccccc1, C12H13Cl

Vibrational wavenumbers, cm⁻¹: 23, 54, 97, 108, 164, 186, 232, 267, 311, 390, 408, 447, 486, 600, 626, 658, 680, 704, 760, 778, 804, 849, 857, 862, 903, 931, 938, 971, 989, 1003, 1006, 1019, 1026, 1053, 1080, 1099, 1104, 1158, 1174, 1204, 1217, 1233, 1259, 1285, 1296, 1319, 1334, 1337, 1352, 1370, 1375, 1481, 1487, 1491, 1509, 1533, 1623, 1650, 1674, 3022, 3061, 3071, 3081, 3084, 3118, 3145, 3180, 3185, 3191, 3195, 3201, 3210
Zero-point energy: 571.7 kJ/mol
Entropy at 298.15 K (vibrations below 60 cm^-1 counted as 60): 448.2 J/(mol K)
Rotational constants (GHz): 1.135, 0.431, 0.339

Clc1ccc([C@H]2CCC=C2[C@@H]2CO2)cc1, C13H13ClO

Vibrational wavenumbers, cm⁻¹: 31, 50, 59, 86, 121, 155, 191, 210, 259, 300, 331, 349, 416, 438, 452, 522, 545, 632, 647, 671, 717, 736, 807, 837, 842, 845, 854, 879, 888, 930, 951, 963, 973, 985, 1014, 1034, 1041, 1065, 1098, 1119, 1120, 1148, 1166, 1172, 1195, 1196, 1228, 1240, 1262, 1281, 1285, 1315, 1318, 1329, 1340, 1368, 1440, 1448, 1490, 1507, 1525, 1530, 1620, 1646, 1701, 3004, 3027, 3055, 3083, 3108, 3114, 3120, 3171, 3175, 3208, 3208, 3209, 3210
Zero-point energy: 595.7 kJ/mol
Entropy at 298.15 K (vibrations below 60 cm^-1 counted as 60): 483.9 J/(mol K)
Rotational constants (GHz): 1.011, 0.290, 0.251